Computed conformers (isolated molecules, atoms numbered as in the SMILES, hydrogens last, from a machine-learned potential, ±0.4 kJ/mol):

C=CC/C=C\[C@@H]1C[C@@H]1C(=C)C:

conformer: shape | relative energy (kJ/mol)
- 1: C1-C2-C3-C4 8°; C2-C3-C4-C5 -94°; C4-C5-C6-C7 -143°; C7-C8-C9-C10 26° | 0.00
- 2: C1-C2-C3-C4 -11°; C2-C3-C4-C5 99°; C4-C5-C6-C7 -147°; C7-C8-C9-C10 26° | 0.60
- 3: C1-C2-C3-C4 117°; C2-C3-C4-C5 105°; C4-C5-C6-C7 -145°; C7-C8-C9-C10 27° | 1.10
- 4: C1-C2-C3-C4 -124°; C2-C3-C4-C5 106°; C4-C5-C6-C7 -146°; C7-C8-C9-C10 26° | 2.84
- 5: C1-C2-C3-C4 -10°; C2-C3-C4-C5 109°; C4-C5-C6-C7 -48°; C7-C8-C9-C10 17° | 5.17

C=CC/C=C\[C@@H]1C[C@H]1C(=C)C:

- 1: C1-C2-C3-C4 8°; C2-C3-C4-C5 -90°; C4-C5-C6-C7 -149°; C7-C8-C9-C10 -23° | 0.00
- 2: C1-C2-C3-C4 121°; C2-C3-C4-C5 -87°; C4-C5-C6-C7 -153°; C7-C8-C9-C10 -20° | 1.77
- 3: C1-C2-C3-C4 -11°; C2-C3-C4-C5 109°; C4-C5-C6-C7 -44°; C7-C8-C9-C10 -18° | 7.61
- 4: C1-C2-C3-C4 -8°; C2-C3-C4-C5 101°; C4-C5-C6-C7 142°; C7-C8-C9-C10 92° | 8.62
- 5: C1-C2-C3-C4 116°; C2-C3-C4-C5 112°; C4-C5-C6-C7 130°; C7-C8-C9-C10 94° | 9.05